Calculated isomers (isolated molecules, 298.15 K, ±0.01 eV)

**C12H13FO**

| isomer | enthalpy above the lowest of these (eV) |
| --- | --- |
| COc1ccc(/C=C\[C@H]2C[C@H]2F)cc1 | 0.073 |
| COc1ccc(/C=C\[C@H]2C[C@@H]2F)cc1 | 0.049 |
| COc1ccc(/C=C/[C@H]2C[C@H]2F)cc1 | 0.005 |
| COc1ccc(/C=C/[C@H]2C[C@@H]2F)cc1 | 0.000 |

**C7H10BrF3**

| isomer | enthalpy above the lowest of these (eV) |
| --- | --- |
| FC(F)(F)[C@H]1CCCC[C@@H]1Br | 0.015 |
| FC(F)(F)[C@H]1CCCC[C@H]1Br | 0.000 |